Computed bond strengths (gas phase, 298.15 K, some bonds left out, ±0.02 eV)

CCCOC(=O)C(O)S

{"bond": "O-H", "radicals_formed": "CCCOC(=O)C([O])S + [H]", "bond_dissociation_enthalpy_ev": 4.654}
{"bond": "C-O", "radicals_formed": "CCC[O] + O=[C]C(O)S", "bond_dissociation_enthalpy_ev": 4.425}
{"bond": "C-H", "radicals_formed": "[CH2]CCOC(=O)C(O)S + [H]", "bond_dissociation_enthalpy_ev": 4.422}
{"bond": "C-H", "radicals_formed": "C[CH]COC(=O)C(O)S + [H]", "bond_dissociation_enthalpy_ev": 4.300}
{"bond": "C-H", "radicals_formed": "CC[CH]OC(=O)C(O)S + [H]", "bond_dissociation_enthalpy_ev": 4.294}
{"bond": "C-C", "radicals_formed": "[CH3] + [CH2]COC(=O)C(O)S", "bond_dissociation_enthalpy_ev": 3.955}
{"bond": "C-C", "radicals_formed": "[CH2]C + [CH2]OC(=O)C(O)S", "bond_dissociation_enthalpy_ev": 3.928}
{"bond": "S-H", "radicals_formed": "CCCOC(=O)C(O)[S] + [H]", "bond_dissociation_enthalpy_ev": 3.835}
{"bond": "C-C", "radicals_formed": "CCCO[C]=O + O[CH]S", "bond_dissociation_enthalpy_ev": 3.712}
{"bond": "C-H", "radicals_formed": "CCCOC(=O)[C](O)S + [H]", "bond_dissociation_enthalpy_ev": 3.594}
{"bond": "C-O", "radicals_formed": "CCCOC(=O)[CH]S + [OH]", "bond_dissociation_enthalpy_ev": 3.503}
{"bond": "C-S", "radicals_formed": "CCCOC(=O)[CH]O + [SH]", "bond_dissociation_enthalpy_ev": 2.587}

CCOC(=O)C(C)O

{"bond": "O-H", "radicals_formed": "CCOC(=O)C(C)[O] + [H]", "bond_dissociation_enthalpy_ev": 4.778}
{"bond": "C-H", "radicals_formed": "[CH2]COC(=O)C(C)O + [H]", "bond_dissociation_enthalpy_ev": 4.465}
{"bond": "C-H", "radicals_formed": "[CH2]C(O)C(=O)OCC + [H]", "bond_dissociation_enthalpy_ev": 4.459}
{"bond": "C-O", "radicals_formed": "CC[O] + CC(O)[C]=O", "bond_dissociation_enthalpy_ev": 4.405}
{"bond": "C-H", "radicals_formed": "C[CH]OC(=O)C(C)O + [H]", "bond_dissociation_enthalpy_ev": 4.263}
{"bond": "C-O", "radicals_formed": "[CH2]C + CC(O)C([O])=O", "bond_dissociation_enthalpy_ev": 3.994}
{"bond": "C-C", "radicals_formed": "[CH3] + [CH2]OC(=O)C(C)O", "bond_dissociation_enthalpy_ev": 3.946}
{"bond": "C-C", "radicals_formed": "CCO[C]=O + C[CH]O", "bond_dissociation_enthalpy_ev": 3.906}
{"bond": "C-O", "radicals_formed": "C[CH]C(=O)OCC + [OH]", "bond_dissociation_enthalpy_ev": 3.890}
{"bond": "C-H", "radicals_formed": "CCOC(=O)[C](C)O + [H]", "bond_dissociation_enthalpy_ev": 3.573}
{"bond": "C-C", "radicals_formed": "CCOC(=O)[CH]O + [CH3]", "bond_dissociation_enthalpy_ev": 3.314}

CCOC(=O)C(O)Br

{"bond": "O-H", "radicals_formed": "CCOC(=O)C([O])Br + [H]", "bond_dissociation_enthalpy_ev": 4.802}
{"bond": "C-H", "radicals_formed": "[CH2]COC(=O)C(O)Br + [H]", "bond_dissociation_enthalpy_ev": 4.469}
{"bond": "C-O", "radicals_formed": "CC[O] + O=[C]C(O)Br", "bond_dissociation_enthalpy_ev": 4.469}
{"bond": "C-H", "radicals_formed": "C[CH]OC(=O)C(O)Br + [H]", "bond_dissociation_enthalpy_ev": 4.277}
{"bond": "C-O", "radicals_formed": "CCOC(=O)[CH]Br + [OH]", "bond_dissociation_enthalpy_ev": 4.011}
{"bond": "C-C", "radicals_formed": "[CH3] + [CH2]OC(=O)C(O)Br", "bond_dissociation_enthalpy_ev": 3.975}
{"bond": "C-C", "radicals_formed": "CCO[C]=O + O[CH]Br", "bond_dissociation_enthalpy_ev": 3.868}
{"bond": "C-H", "radicals_formed": "CCOC(=O)[C](O)Br + [H]", "bond_dissociation_enthalpy_ev": 3.850}
{"bond": "C-Br", "radicals_formed": "CCOC(=O)[CH]O + [Br]", "bond_dissociation_enthalpy_ev": 2.428}

CCOC(=O)C(O)C=O

{"bond": "O-H", "radicals_formed": "CCOC(=O)C([O])C=O + [H]", "bond_dissociation_enthalpy_ev": 4.759}
{"bond": "C-H", "radicals_formed": "[CH2]COC(=O)C(O)C=O + [H]", "bond_dissociation_enthalpy_ev": 4.470}
{"bond": "C-O", "radicals_formed": "CC[O] + O=[C]C(O)C=O", "bond_dissociation_enthalpy_ev": 4.336}
{"bond": "C-H", "radicals_formed": "C[CH]OC(=O)C(O)C=O + [H]", "bond_dissociation_enthalpy_ev": 4.274}
{"bond": "C-O", "radicals_formed": "[CH2]C + [O]C(=O)C(O)C=O", "bond_dissociation_enthalpy_ev": 3.978}
{"bond": "C-C", "radicals_formed": "[CH3] + [CH2]OC(=O)C(O)C=O", "bond_dissociation_enthalpy_ev": 3.958}
{"bond": "C-H", "radicals_formed": "CCOC(=O)C(O)[C]=O + [H]", "bond_dissociation_enthalpy_ev": 3.917}
{"bond": "C-O", "radicals_formed": "CCOC(=O)[CH]C=O + [OH]", "bond_dissociation_enthalpy_ev": 3.688}
{"bond": "C-H", "radicals_formed": "CCOC(=O)[C](O)C=O + [H]", "bond_dissociation_enthalpy_ev": 3.293}
{"bond": "C-C", "radicals_formed": "CCO[C]=O + O=C[CH]O", "bond_dissociation_enthalpy_ev": 3.030}
{"bond": "C-C", "radicals_formed": "CCOC(=O)[CH]O + [CH]=O", "bond_dissociation_enthalpy_ev": 2.863}